## Enthalpies of isomers (computed, gas phase, 298.15 K)

### C13H16BrFN2O3S (±0.3 kcal/mol)

{"isomer": "C[C@](Br)(c1conn1)[C@]1(F)CC[C@H]2CC[C@](S)(C(=O)O)[C@H]21", "enthalpy_above_the_lowest_of_these_kcal_per_mol": 0.0}
{"isomer": "C[C@](Br)(c1conn1)[C@]1(F)CC[C@@H]2CC[C@](S)(C(=O)O)[C@@H]21", "enthalpy_above_the_lowest_of_these_kcal_per_mol": 4.6}
{"isomer": "C[C@](Br)(c1conn1)[C@]1(F)CC[C@@H]2CC[C@@](S)(C(=O)O)[C@H]21", "enthalpy_above_the_lowest_of_these_kcal_per_mol": 6.5}
{"isomer": "C[C@](Br)(c1conn1)[C@]1(F)CC[C@H]2CC[C@@](S)(C(=O)O)[C@@H]21", "enthalpy_above_the_lowest_of_these_kcal_per_mol": 11.3}

### C8H16N2O5S (±0.3 kcal/mol)

{"isomer": "COC1(OC)C[C@H](S)CC[C@]1(NO)[N+](=O)[O-]", "enthalpy_above_the_lowest_of_these_kcal_per_mol": 0.0}
{"isomer": "COC1(OC)C[C@H](S)CC[C@@]1(NO)[N+](=O)[O-]", "enthalpy_above_the_lowest_of_these_kcal_per_mol": 1.9}

### C10H11NOS (±0.2 kcal/mol)

{"isomer": "O=C1N[C@H](c2cccs2)[C@H]1C1CC1", "enthalpy_above_the_lowest_of_these_kcal_per_mol": 0.0}
{"isomer": "O=C1N[C@H](c2cccs2)[C@@H]1C1CC1", "enthalpy_above_the_lowest_of_these_kcal_per_mol": 0.1}

### C5H8O4S (±0.5 kcal/mol)

{"isomer": "CC(=O)CC(=O)S(C)(=O)=O", "enthalpy_above_the_lowest_of_these_kcal_per_mol": 0.0}
{"isomer": "CS(=O)(=O)C(=O)CCC=O", "enthalpy_above_the_lowest_of_these_kcal_per_mol": 4.2}
{"isomer": "C[S@](=O)C(=O)C(=O)CCO", "enthalpy_above_the_lowest_of_these_kcal_per_mol": 16.5}

### C9H15NO3 (±0.2 kcal/mol)

{"isomer": "C=CCC(=O)[C@H]1OCNC[C@@H]1CO", "enthalpy_above_the_lowest_of_these_kcal_per_mol": 0.0}
{"isomer": "C=CCC(=O)[C@H]1OCNC[C@H]1CO", "enthalpy_above_the_lowest_of_these_kcal_per_mol": 3.0}

### C17H18 (±0.3 kcal/mol)

{"isomer": "c1ccc([C@H]2CCC[C@@H]2c2ccccc2)cc1", "enthalpy_above_the_lowest_of_these_kcal_per_mol": 0.0}
{"isomer": "c1ccc([C@@H]2CCC[C@@H]2c2ccccc2)cc1", "enthalpy_above_the_lowest_of_these_kcal_per_mol": 1.2}

### C13H27N4O5PSi (±0.3 kcal/mol)

{"isomer": "CC(=O)N[C@](NO)(P(C)C)[Si](C)(C)N1C[C@H]([N+](=O)[O-])C[C@H]1C(C)=O", "enthalpy_above_the_lowest_of_these_kcal_per_mol": 0.0}
{"isomer": "CC(=O)N[C@](NO)(P(C)C)[Si](C)(C)N1C[C@@H]([N+](=O)[O-])C[C@@H]1C(C)=O", "enthalpy_above_the_lowest_of_these_kcal_per_mol": 3.2}
{"isomer": "CC(=O)N[C@](NO)(P(C)C)[Si](C)(C)N1C[C@@H]([N+](=O)[O-])C[C@H]1C(C)=O", "enthalpy_above_the_lowest_of_these_kcal_per_mol": 5.7}
{"isomer": "CC(=O)N[C@](NO)(P(C)C)[Si](C)(C)N1C[C@H]([N+](=O)[O-])C[C@@H]1C(C)=O", "enthalpy_above_the_lowest_of_these_kcal_per_mol": 6.1}

### C5H9BO4 (±0.2 kcal/mol)

{"isomer": "COC(=O)C/C=C/B(O)O", "enthalpy_above_the_lowest_of_these_kcal_per_mol": 0.0}
{"isomer": "COC(=O)C/C=C\\B(O)O", "enthalpy_above_the_lowest_of_these_kcal_per_mol": 1.1}